## Calculated isomers (isolated molecules, 298.15 K)

### C9H18N2O (±0.5 kcal/mol)

isomer	enthalpy above the lowest of these (kcal/mol)
CC(C)(C)[C@H]1CC(=O)N(CN)C1	0.0
CC(C)(C)N1CC[C@H](C(N)=O)C1	3.5
NC[C@H]1CC[C@@H]2CNCO[C@H]2C1	18.0
CC(=O)N[C@H]1C[C@H]1NCC(C)C	27.5
CCO[C@H]1C[C@@H]2CCNC[C@@H]2N1	27.6

### C7H6O2 (±0.19 kcal/mol)

isomer	enthalpy above the lowest of these (kcal/mol)
C#CC(=C)/C=C/C(=O)O	0.0
C#CC(=C)/C=C\C(=O)O	7.7

### C8H13F3O2S (±0.2 kcal/mol)

isomer	enthalpy above the lowest of these (kcal/mol)
CO[C@]1(C)CCS[C@@H](OC(F)(F)F)C1	0.0
CO[C@]1(C)CCS[C@H](OC(F)(F)F)C1	2.6

### C18H14N6 (±0.3 kcal/mol)

isomer	enthalpy above the lowest of these (kcal/mol)
C(=N\c1ccccc1)/n1nncc1Nc1cncc2ccccc12	0.0
C(=N/c1ccccc1)/n1nncc1Nc1cncc2ccccc12	7.3

### C18H27NOS (±0.3 kcal/mol)

isomer	enthalpy above the lowest of these (kcal/mol)
CCOc1ccc(C)c(S)c1/C=N/[C@H]1CC[C@@H]1C(C)(C)C	0.0
CCOc1ccc(C)c(S)c1/C=N/[C@H]1CC[C@H]1C(C)(C)C	3.2
CCOc1ccc(C)c(S)c1/C=N\[C@H]1CC[C@@H]1C(C)(C)C	3.9
CCOc1ccc(C)c(S)c1/C=N\[C@H]1CC[C@H]1C(C)(C)C	7.0

### C8H17NSi (±0.2 kcal/mol)

isomer	enthalpy above the lowest of these (kcal/mol)
C=CCN/C=C/[Si](C)(C)C	0.0
C=CCN/C=C\[Si](C)(C)C	1.8

### C15H14N4O2S (±0.9 kcal/mol)

isomer	enthalpy above the lowest of these (kcal/mol)
Cc1cc2c(C)cc(N(Cc3cncs3)C(=O)O)cc2nn1	0.0
N#Cc1ccnc(S(=O)(=O)N[C@H]2CCc3ccccc3N2)c1	9.7
O=C(O[C@]1(S)CCc2nnccc21)c1cncc2c1NCC2	12.2
O=C(NC#C[C@]1(CO)CCSC1)c1cnc2ncccc2n1	35.9

### C8H14O2 (±0.5 kcal/mol)

isomer	enthalpy above the lowest of these (kcal/mol)
CC(=O)[C@@H]1CC[C@@H](O)CC1	0.0
CC(=O)C[C@H](O)C1CCC1	21.5